# Electron affinities of radicals, computed (gas phase, 298.15 K, ±2 kJ/mol)

radical,anion,electron affinity (kJ/mol)
CC(=O)OC1CCCCC1C[NH],CC(=O)OC1CCCCC1C[NH-],91
CCCN[CH]S(C)(=O)=O,CCCN[CH-]S(C)(=O)=O,136
[CH2]C(=O)OC1CCCCC1CN,[CH2-]C(=O)OC1CCCCC1CN,185
[CH2]C(=O)Oc1c[nH]c2cc(CO)ccc12,[CH2-]C(=O)Oc1c[nH]c2cc(CO)ccc12,208
CC(=O)CC1[C](C(C)C)C(=O)NC1=O,CC(=O)CC1C(=O)NC(=O)[C-]1C(C)C,208
CC(=O)Oc1c[nH]c2cc(C[O])ccc12,CC(=O)Oc1c[nH]c2cc(C[O-])ccc12,212
[CH2]S(=O)(=O)CNCCC,[CH2-]S(=O)(=O)CNCCC,225
CC(=O)[CH]C1C(=O)NC(=O)C1C(C)C,CC(=O)[CH-]C1C(=O)NC(=O)C1C(C)C,229
[CH2]C(=O)CC1C(=O)NC(=O)C1C(C)C,[CH2-]C(=O)CC1C(=O)NC(=O)C1C(C)C,230
CC(=O)C[C]1C(=O)NC(=O)C1C(C)C,CC(=O)C[C-]1C(=O)NC(=O)C1C(C)C,233
C[N]c1cc(C(=O)OC2CCCC2)nc2nc(N(C)C)ccc12,C[N-]c1cc(C(=O)OC2CCCC2)nc2nc(N(C)C)ccc12,250
CC(=O)OC1=C[N]c2cc(CO)ccc21,CC(=O)Oc1c[n-]c2cc(CO)ccc12,264
COC(=O)c1nc([NH])cc(Br)n1,COC(=O)c1nc([NH-])cc(Br)n1,316
[NH]C(=O)c1ccc(Cl)s1,[NH-]C(=O)c1ccc(Cl)s1,323
C[Si](C)(C)C(CBr)C([O])=O,C[Si](C)(C)C(CBr)C(=O)[O-],365
CC(C)(C)c1cc([N+](=O)[O-])nc([O])n1,CC(C)(C)c1cc([N+](=O)[O-])nc([O-])n1,380
CC(=O)CC1C(=O)[N]C(=O)C1C(C)C,CC(=O)CC1C(=O)[N-]C(=O)C1C(C)C,401